Tautomeric equilibria, computed (isolated molecules, 298.15 K, ±0.013 to 0.03 eV):

| tautomer A | tautomer B | ΔH (A to B) (eV) | ΔG (A to B) (eV) | B at equilibrium (%) |
| --- | --- | --- | --- | --- |
| COC(=O)CN=CC=C(N)O | COC(=O)CN=CCC(N)=O | -0.362 | -0.393 | >99 |
| COC(O)=CN=CCC(N)=O | COC(=O)CN=CCC(N)=O | -0.860 | -0.860 | >99 |
| COC(O)=CN=CC=C(N)O | COC(=O)CN=CCC(N)=O | -1.227 | -1.276 | >99 |
| COC(=O)CN=CCC(=N)O | COC(=O)CN=CCC(N)=O | -0.660 | -0.660 | >99 |
| C=C(O)OCC(C(=O)O)C(O)=NCO | CC(=O)OCC(C(=O)O)C(=O)NCO | -1.782 | -1.775 | >99 |
| C=C(O)OCC(C(O)=NCO)=C(O)O | CC(=O)OCC(C(=O)O)C(=O)NCO | -2.014 | -2.063 | >99 |
| CC(=O)OCC(C(O)=NCO)=C(O)O | CC(=O)OCC(C(=O)O)C(=O)NCO | -0.903 | -0.923 | >99 |
| C=C(O)OCC(C(=O)NCO)=C(O)O | CC(=O)OCC(C(=O)O)C(=O)NCO | -1.463 | -1.504 | >99 |
| N=C(O)c1cccc(C(O)=NCCN)c1 | NCCNC(=O)c1cccc(C(N)=O)c1 | -0.902 | -0.956 | >99 |
| NCCN=C(O)c1cccc(C(N)=O)c1 | NCCNC(=O)c1cccc(C(N)=O)c1 | -0.451 | -0.491 | >99 |
| N=C(O)c1cccc(C(=O)NCCN)c1 | NCCNC(=O)c1cccc(C(N)=O)c1 | -0.472 | -0.481 | >99 |
| C=C(O)OCC=CCNC(C)=O | CC(=O)NCC=CCOC(C)=O | -1.134 | -1.169 | >99 |
| C=C(O)NCC=CCOC(C)=O | CC(=O)NCC=CCOC(C)=O | -1.082 | -1.121 | >99 |
| C=C(O)NCC=CCOC(=C)O | CC(=O)NCC=CCOC(C)=O | -2.184 | -2.240 | >99 |
| C=C(O)OCC=CCN=C(C)O | CC(=O)NCC=CCOC(C)=O | -1.702 | -1.734 | >99 |
| O=C1Cc2cccc(C(F)(F)F)c2N1 | Oc1cc2cccc(C(F)(F)F)c2[nH]1 | 0.504 | 0.501 | <1 |
| OC1=Nc2c(cccc2C(F)(F)F)C1 | Oc1cc2cccc(C(F)(F)F)c2[nH]1 | 0.005 | -0.005 | 55 |
| CC(O)=C(F)F | CC(=O)C(F)F | -0.672 | -0.697 | >99 |
| C=C(O)C(F)F | CC(=O)C(F)F | -0.414 | -0.431 | >99 |
| C=C(O)N=C[OH+][O-] | CC(=O)NC=[O+][O-] | -2.377 | -2.376 | >99 |
| CC(=O)N=C[OH+][O-] | CC(=O)NC=[O+][O-] | -1.779 | -1.740 | >99 |
| C=C(O)NC=[O+][O-] | CC(=O)NC=[O+][O-] | -0.804 | -0.827 | >99 |
| OC1=CCC(C(F)(F)F)O1 | O=C1CCC(C(F)(F)F)O1 | -1.026 | -1.002 | >99 |